Bonds broken and formed (computed, gas phase, 298.15 K, bond dissociation enthalpies in kJ/mol, from a machine-learned potential, ±2 kJ/mol):

CSN1CC(Cl)CC1=O + [H][H] -> O=C1CC(Cl)CN1S + C; broken S-C in CSN1CC(Cl)CC1=O 272, H-H in [H][H] 435; formed S-H in O=C1CC(Cl)CN1S 314, C-H in C 438; ΔH 707 - 752 = -45 kJ/mol